Enthalpies of homolysis (computed, isolated molecules, 298.15 K, ±3 kJ/mol)

CCCC(C(=O)NCS(C)(=O)=O)c1ccccc1

bond: radicals formed, enthalpy of homolysis (kJ/mol)
C-S: [CH2]NC(=O)C(CCC)c1ccccc1 + C[S](=O)=O, 280.1
C-S: CCCC(C(=O)NC[S](=O)=O)c1ccccc1 + methyl radical ([CH3]), 300.5
C-C: [CH2]CC + CS(=O)(=O)CNC(=O)[CH]c1ccccc1, 314.9
C-C: CCC[CH]c1ccccc1 + CS(=O)(=O)CN[C]=O, 329.9
C-H: CCC[C](C(=O)NCS(C)(=O)=O)c1ccccc1 + hydrogen atom ([H]), 371.5
C-C: methyl radical ([CH3]) + [CH2]CC(C(=O)NCS(C)(=O)=O)c1ccccc1, 373.9
C-C: ethyl radical ([CH2]C) + [CH2]C(C(=O)NCS(C)(=O)=O)c1ccccc1, 374.3
C-H: CCCC(C(=O)N[CH]S(C)(=O)=O)c1ccccc1 + hydrogen atom ([H]), 397.3
C-C: CCC[CH]C(=O)NCS(C)(=O)=O + phenyl radical ([c]1ccccc1), 407.6
C-H: C[CH]CC(C(=O)NCS(C)(=O)=O)c1ccccc1 + hydrogen atom ([H]), 413.5
C-H: CC[CH]C(C(=O)NCS(C)(=O)=O)c1ccccc1 + hydrogen atom ([H]), 415.5
C-N: CCCC([C]=O)c1ccccc1 + CS(=O)(=O)C[NH], 418.6
C-H: [CH2]CCC(C(=O)NCS(C)(=O)=O)c1ccccc1 + hydrogen atom ([H]), 422.0
C-N: CCCC(C([NH])=O)c1ccccc1 + [CH2]S(C)(=O)=O, 422.3
C-H: [CH2]S(=O)(=O)CNC(=O)C(CCC)c1ccccc1 + hydrogen atom ([H]), 436.9
N-H: CCCC(C(=O)[N]CS(C)(=O)=O)c1ccccc1 + hydrogen atom ([H]), 466.8
C-H: CCCC(C(=O)NCS(C)(=O)=O)c1[c]cccc1 + hydrogen atom ([H]), 471.5
C-H: CCCC(C(=O)NCS(C)(=O)=O)c1c[c]ccc1 + hydrogen atom ([H]), 472.6
C-H: CCCC(C(=O)NCS(C)(=O)=O)c1cc[c]cc1 + hydrogen atom ([H]), 473.1

CCCC(Cc1ccccc1)C(=O)NCF

C-C: CCC[CH]C(=O)NCF + benzyl radical ([CH2]c1ccccc1), 302.8
C-C: [CH2]CC + O=C([CH]Cc1ccccc1)NCF, 351.6
C-H: CCCC([CH]c1ccccc1)C(=O)NCF + hydrogen atom ([H]), 372.0
C-C: CCC[CH]Cc1ccccc1 + O=[C]NCF, 373.6
C-C: methyl radical ([CH3]) + [CH2]CC(Cc1ccccc1)C(=O)NCF, 373.7
C-C: ethyl radical ([CH2]C) + [CH2]C(Cc1ccccc1)C(=O)NCF, 374.6
C-H: CCC[C](Cc1ccccc1)C(=O)NCF + hydrogen atom ([H]), 386.2
C-N: CCCC([C]=O)Cc1ccccc1 + [NH]CF, 406.8
C-H: C[CH]CC(Cc1ccccc1)C(=O)NCF + hydrogen atom ([H]), 412.2
C-H: CCCC(Cc1ccccc1)C(=O)N[CH]F + hydrogen atom ([H]), 412.3
C-H: [CH2]CCC(Cc1ccccc1)C(=O)NCF + hydrogen atom ([H]), 420.3
C-H: CC[CH]C(Cc1ccccc1)C(=O)NCF + hydrogen atom ([H]), 420.8
C-N: CCCC(Cc1ccccc1)C([NH])=O + [CH2]F, 430.7
C-C: [CH2]C(CCC)C(=O)NCF + phenyl radical ([c]1ccccc1), 438.3
C-F: [CH2]NC(=O)C(CCC)Cc1ccccc1 + fluorine atom ([F]), 456.4
N-H: CCCC(Cc1ccccc1)C(=O)[N]CF + hydrogen atom ([H]), 459.5
C-H: CCCC(Cc1cc[c]cc1)C(=O)NCF + hydrogen atom ([H]), 470.3
C-H: CCCC(Cc1c[c]ccc1)C(=O)NCF + hydrogen atom ([H]), 470.9
C-H: CCCC(Cc1[c]cccc1)C(=O)NCF + hydrogen atom ([H]), 473.6

CCCC(Cl)C(=O)NCC(=O)OC

C-Cl: CCC[CH]C(=O)NCC(=O)OC + chlorine atom ([Cl]), 333.7
C-C: [CH2]CC + COC(=O)CNC(=O)[CH]Cl, 351.7
C-H: CCCC(Cl)C(=O)N[CH]C(=O)OC + hydrogen atom ([H]), 355.4
C-C: CCC[CH]Cl + COC(=O)CN[C]=O, 359.2
C-C: [CH2]NC(=O)C(Cl)CCC + CO[C]=O, 363.7
C-H: CCC[C](Cl)C(=O)NCC(=O)OC + hydrogen atom ([H]), 377.4
C-C: methyl radical ([CH3]) + [CH2]CC(Cl)C(=O)NCC(=O)OC, 377.4
C-C: ethyl radical ([CH2]C) + [CH2]C(Cl)C(=O)NCC(=O)OC, 378.3
C-O: CCCC(Cl)C(=O)NCC([O])=O + methyl radical ([CH3]), 379.9
C-N: CCCC(Cl)C([NH])=O + [CH2]C(=O)OC, 396.5
C-N: CCCC(Cl)[C]=O + COC(=O)C[NH], 415.2
C-H: C[CH]CC(Cl)C(=O)NCC(=O)OC + hydrogen atom ([H]), 415.6
C-H: CC[CH]C(Cl)C(=O)NCC(=O)OC + hydrogen atom ([H]), 415.8
C-H: [CH2]OC(=O)CNC(=O)C(Cl)CCC + hydrogen atom ([H]), 418.4
C-H: [CH2]CCC(Cl)C(=O)NCC(=O)OC + hydrogen atom ([H]), 425.2
C-O: CCCC(Cl)C(=O)NC[C]=O + methoxy radical (C[O]), 427.9
N-H: CCCC(Cl)C(=O)[N]CC(=O)OC + hydrogen atom ([H]), 472.9

CCCC(OC(C)=O)C(=O)NCOC(C)=O

C-O: CCC[CH]C(=O)NCOC(C)=O + CC([O])=O, 345.0
C-C: [CH2]CC + CC(=O)O[CH]C(=O)NCOC(C)=O, 347.1
C-O: [CH2]NC(=O)C(CCC)OC(C)=O + CC([O])=O, 353.5
C-C: CCC[CH]OC(C)=O + CC(=O)OCN[C]=O, 360.8
C-C: ethyl radical ([CH2]C) + [CH2]C(OC(C)=O)C(=O)NCOC(C)=O, 366.6
C-C: methyl radical ([CH3]) + [CH2]CC(OC(C)=O)C(=O)NCOC(C)=O, 374.3
C-H: CCC[C](OC(C)=O)C(=O)NCOC(C)=O + hydrogen atom ([H]), 384.2
C-C: CCCC(OC(C)=O)C(=O)NCO[C]=O + methyl radical ([CH3]), 394.1
C-C: CCCC(O[C]=O)C(=O)NCOC(C)=O + methyl radical ([CH3]), 397.6
C-H: [CH2]C(=O)OC(CCC)C(=O)NCOC(C)=O + hydrogen atom ([H]), 409.6
C-O: CCCC([O])C(=O)NCOC(C)=O + acetyl radical (C[C]=O), 411.0
C-H: CCCC(OC(C)=O)C(=O)N[CH]OC(C)=O + hydrogen atom ([H]), 411.4
C-H: [CH2]C(=O)OCNC(=O)C(CCC)OC(C)=O + hydrogen atom ([H]), 412.0
C-H: C[CH]CC(OC(C)=O)C(=O)NCOC(C)=O + hydrogen atom ([H]), 413.4
C-N: CCCC(OC(C)=O)C([NH])=O + [CH2]OC(C)=O, 415.6
C-N: CCCC([C]=O)OC(C)=O + CC(=O)OC[NH], 416.2
C-H: CC[CH]C(OC(C)=O)C(=O)NCOC(C)=O + hydrogen atom ([H]), 417.9
C-O: CCCC(OC(C)=O)C(=O)NC[O] + acetyl radical (C[C]=O), 418.4
C-H: [CH2]CCC(OC(C)=O)C(=O)NCOC(C)=O + hydrogen atom ([H]), 424.1
N-H: CCCC(OC(C)=O)C(=O)[N]COC(C)=O + hydrogen atom ([H]), 462.7